Conformers (calculated, isolated molecules, atoms numbered as in the SMILES, hydrogens last, ±0.1 kcal/mol)

CO/C=C/c1cccc(P(C)C)c1:

conformer: shape, energy above the lowest (kcal/mol)
- 1: C1-O2-C3-C4 1°; C3-C4-C5-C6 22°; C8-C9-P10-C11 51°, 0.00
- 2: C1-O2-C3-C4 -2°; C3-C4-C5-C6 152°; C8-C9-P10-C11 126°, 0.08
- 3: C1-O2-C3-C4 0°; C3-C4-C5-C6 -2°; C8-C9-P10-C11 -6°, 0.19
- 4: C1-O2-C3-C4 -2°; C3-C4-C5-C6 160°; C8-C9-P10-C11 -70°, 0.19
- 5: C1-O2-C3-C4 173°; C3-C4-C5-C6 163°; C8-C9-P10-C11 50°, 1.84

CO/C=C\c1cccc([N+](=O)[O-])c1:

- 1: C1-O2-C3-C4 -178°; C3-C4-C5-C6 -180°; C8-C9-N10-O11 1°, 0.00
- 2: C1-O2-C3-C4 -180°; C3-C4-C5-C6 -2°; C8-C9-N10-O11 1°, 0.10
- 3: C1-O2-C3-C4 0°; C3-C4-C5-C6 92°; C8-C9-N10-O11 -180°, 5.39

CO/C=C/c1cccc([SiH3])c1:

- 1: C1-O2-C3-C4 -1°; C3-C4-C5-C6 -22°, 0.00
- 2: C1-O2-C3-C4 -173°; C3-C4-C5-C6 -159°, 1.98
- 3: C1-O2-C3-C4 161°; C3-C4-C5-C6 156°, 1.99
- 4: C1-O2-C3-C4 161°; C3-C4-C5-C6 -23°, 2.01
- 5: C1-O2-C3-C4 -175°; C3-C4-C5-C6 22°, 2.02

CO/C=C\c1cccc([SiH3])c1:

- 1: C1-O2-C3-C4 176°; C3-C4-C5-C6 -2°, 0.00
- 2: C1-O2-C3-C4 177°; C3-C4-C5-C6 -179°, 0.02
- 3: C1-O2-C3-C4 0°; C3-C4-C5-C6 -93°, 4.44

COC/C=C\c1cccc(B(O)O)c1:

- 1: C1-O2-C3-C4 -178°; O2-C3-C4-C5 -95°; C4-C5-C6-C7 -144°; C9-C10-B11-O12 3°; C10-B11-O12-H25 -180°, 0.00
- 2: C1-O2-C3-C4 177°; O2-C3-C4-C5 -95°; C4-C5-C6-C7 -145°; C9-C10-B11-O12 -12°; C10-B11-O12-H25 -3°, 0.77
- 3: C1-O2-C3-C4 180°; O2-C3-C4-C5 -148°; C4-C5-C6-C7 147°; C9-C10-B11-O12 -177°; C10-B11-O12-H25 -179°, 0.99

COC/C=C\c1cccc(C(C)(C)C)c1:

- 1: C1-O2-C3-C4 171°; O2-C3-C4-C5 98°; C4-C5-C6-C7 142°; C9-C10-C11-C12 -5°, 0.00
- 2: C1-O2-C3-C4 72°; O2-C3-C4-C5 -140°; C4-C5-C6-C7 142°; C9-C10-C11-C12 117°, 0.66
- 3: C1-O2-C3-C4 178°; O2-C3-C4-C5 97°; C4-C5-C6-C7 -38°; C9-C10-C11-C12 -179°, 0.75
- 4: C1-O2-C3-C4 -180°; O2-C3-C4-C5 -148°; C4-C5-C6-C7 -34°; C9-C10-C11-C12 0°, 0.93
- 5: C1-O2-C3-C4 72°; O2-C3-C4-C5 -139°; C4-C5-C6-C7 -39°; C9-C10-C11-C12 1°, 1.01